## Enthalpies of isomers (computed, isolated molecules, 298.15 K)

### C9H12FN5O4 (±0.013 eV)

isomer: enthalpy above the lowest of these (eV)
CCOC#Cc1nnnn1[C@@H](C(=O)CO)[C@H](F)NO: 0.000
CCOC#Cc1nnnn1[C@@H](C(=O)CO)[C@@H](F)NO: 0.007

### C15H23NSi (±0.012 eV)

C=C[C@@H](N/C=C\[Si](C)(C)C)c1ccc(C)cc1: 0.050
C=C[C@@H](N/C=C/[Si](C)(C)C)c1ccc(C)cc1: 0.000

### C8H15BO2 (±0.009 eV)

C=C[C@H]1CC[C@@H](B(O)O)CC1: 0.015
C=C[C@H]1CC[C@H](B(O)O)CC1: 0.000

### C7H8BNO4S (±0.01 eV)

O=C(CB(O)O)O/N=C/c1cccs1: 0.014
O=C(CB(O)O)O/N=C\c1cccs1: 0.000

### C12H15NO2 (±0.03 eV)

O=C1C[C@@H](O)CCN1Cc1ccccc1: 0.097
O=C1C[C@@H](CO)CN1Cc1ccccc1: 0.155
CON1CC[C@@H](c2ccccc2)CC1=O: 1.919
O=C1C[C@@H](c2ccccc2)CCN1CO: 0.000
O=C1C[C@@H](Cc2ccccc2)CCN1O: 1.304
O=C1C[C@@H](CO)CCN1c1ccccc1: 0.289

### C7H13F2NO2 (±0.02 eV)

COCCC(=O)N(C)CC(F)F: 0.000
CO/C(CC(F)F)=N/CCCO: 0.252